## Computed conformers (gas phase, atoms numbered as in the SMILES, hydrogens last, ±0.1 kcal/mol)

### C[C@H]1CC[C@@](Cl)(/C=N/O)N[C@H]1[Si](C)(C)COC1CCCCC1

conformer: shape, relative energy (kcal/mol)
1: C4-C5-C7-N8 0°; C7-N8-O9-H32 179°; N10-C11-Si12-C13 -87°; C11-Si12-C15-O16 -70°; Si12-C15-O16-C17 160°; hydrogen bond N10-H···O16 2.20 Å, 0.00
2: C4-C5-C7-N8 133°; C7-N8-O9-H32 179°; N10-C11-Si12-C13 55°; C11-Si12-C15-O16 -68°; Si12-C15-O16-C17 173°, 0.59
3: C4-C5-C7-N8 133°; C7-N8-O9-H32 180°; N10-C11-Si12-C13 -70°; C11-Si12-C15-O16 -168°; Si12-C15-O16-C17 -178°, 0.85
4: C4-C5-C7-N8 0°; C7-N8-O9-H32 179°; N10-C11-Si12-C13 69°; C11-Si12-C15-O16 -95°; Si12-C15-O16-C17 -172°, 3.03
5: C4-C5-C7-N8 118°; C7-N8-O9-H32 -179°; N10-C11-Si12-C13 53°; C11-Si12-C15-O16 -67°; Si12-C15-O16-C17 -81°; hydrogen bond N10-H···N8 2.16 Å, 3.72

### C[C@H]1CC[C@@](F)(C(F)(F)F)CNC1

1: C4-C5-C7-F8 179°, 0.00
2: C4-C5-C7-F8 -61°, 1.71
3: C4-C5-C7-F8 -179°, 2.48
4: C4-C5-C7-F8 -59°, 3.01

### C[C@H]1CC[C@@](F)(CN)C[C@]1(C)S(C)(=O)=O

1: C4-C5-C7-N8 -175°; C5-C7-N8-H26 -66°; C9-C10-S12-C13 -80°; C1 on C2 axial; F6 on C5 axial; C7 on C5 equatorial; C11 on C10 equatorial; S12 on C10 axial, 0.00
2: C4-C5-C7-N8 -171°; C5-C7-N8-H26 70°; C9-C10-S12-C13 -59°, 0.16
3: C4-C5-C7-N8 66°; C5-C7-N8-H26 91°; C9-C10-S12-C13 -79°; C1 on C2 axial; F6 on C5 axial; C7 on C5 equatorial; C11 on C10 equatorial; S12 on C10 axial, 0.31
4: C4-C5-C7-N8 -55°; C5-C7-N8-H26 -55°; C9-C10-S12-C13 -65°, 0.36
5: C4-C5-C7-N8 60°; C5-C7-N8-H26 -82°; C9-C10-S12-C13 50°, 1.16

### C[C@H]1CC[C@@](F)(CN)C[C@@]1(C)S(C)(=O)=O

1: C4-C5-C7-N8 -175°; C5-C7-N8-H26 68°; C9-C10-S12-C13 -73°; C1 on C2 axial; F6 on C5 axial; C7 on C5 equatorial; C11 on C10 axial; S12 on C10 equatorial, 0.00
2: C4-C5-C7-N8 -61°; C5-C7-N8-H26 65°; C9-C10-S12-C13 -74°; C1 on C2 axial; F6 on C5 axial; C7 on C5 equatorial; C11 on C10 axial; S12 on C10 equatorial, 0.43
3: C4-C5-C7-N8 65°; C5-C7-N8-H26 -156°; C9-C10-S12-C13 -76°; C1 on C2 axial; F6 on C5 axial; C7 on C5 equatorial; C11 on C10 axial; S12 on C10 equatorial, 0.80
4: C4-C5-C7-N8 -176°; C5-C7-N8-H26 -175°; C9-C10-S12-C13 173°; C1 on C2 axial; F6 on C5 axial; C7 on C5 equatorial; C11 on C10 axial; S12 on C10 equatorial, 1.58
5: C4-C5-C7-N8 175°; C5-C7-N8-H26 -89°; C9-C10-S12-C13 -75°; C1 on C2 axial; F6 on C5 axial; C7 on C5 equatorial; C11 on C10 axial; S12 on C10 equatorial, 2.05

### C[C@H]1CC[C@H](F)C[C@H](C)N1C(N)=O

1: C8-N10-C11-N12 177°; N10-C11-N12-H29 -38°, 0.00
2: C8-N10-C11-N12 170°; N10-C11-N12-H29 11°, 1.57
3: C8-N10-C11-N12 -5°; N10-C11-N12-H29 -168°, 1.67
4: C8-N10-C11-N12 -22°; N10-C11-N12-H29 -168°, 2.36
5: C8-N10-C11-N12 171°; N10-C11-N12-H29 -168°, 3.35

### C[C@H]1CC[C@H](F)C[C@@H](C)N1C(N)=O

1: C8-N10-C11-N12 178°; N10-C11-N12-H29 36°, 0.00
2: C8-N10-C11-N12 -173°; N10-C11-N12-H29 171°, 0.67
3: C8-N10-C11-N12 -1°; N10-C11-N12-H29 -167°, 0.88
4: C8-N10-C11-N12 172°; N10-C11-N12-H29 -168°, 1.33
5: C8-N10-C11-N12 173°; N10-C11-N12-H29 -41°, 1.76